# Bond strengths, calculated (gas phase, 298.15 K, ±0.7 kcal/mol)

## ONC#Cc1nnc(CCC2NCOC3CCCCC23)s1

{"bond": "N-O", "radicals_formed": "[OH] (hydroxyl radical) + [NH]C#Cc1nnc(CCC2NCOC3CCCCC23)s1", "bond_dissociation_enthalpy_kcal_per_mol": 38.8}
{"bond": "N-H", "radicals_formed": "O[N]C#Cc1nnc(CCC2NCOC3CCCCC23)s1 + [H] (hydrogen atom)", "bond_dissociation_enthalpy_kcal_per_mol": 73.0}
{"bond": "O-H", "radicals_formed": "[O]NC#Cc1nnc(CCC2NCOC3CCCCC23)s1 + [H] (hydrogen atom)", "bond_dissociation_enthalpy_kcal_per_mol": 77.0}
{"bond": "C-C", "radicals_formed": "[CH2]c1nnc(C#CNO)s1 + [CH2]C1NCOC2CCCCC12", "bond_dissociation_enthalpy_kcal_per_mol": 78.5}
{"bond": "C-H", "radicals_formed": "ONC#Cc1nnc([CH]CC2NCOC3CCCCC23)s1 + [H] (hydrogen atom)", "bond_dissociation_enthalpy_kcal_per_mol": 86.6}
{"bond": "C-C", "radicals_formed": "[CH2]Cc1nnc(C#CNO)s1 + [CH]1NCOC2CCCCC12", "bond_dissociation_enthalpy_kcal_per_mol": 90.6}
{"bond": "C-H", "radicals_formed": "ONC#Cc1nnc(CC[C]2NCOC3CCCCC23)s1 + [H] (hydrogen atom)", "bond_dissociation_enthalpy_kcal_per_mol": 93.2}
{"bond": "C-H", "radicals_formed": "ONC#Cc1nnc(CCC2NCO[C]3CCCCC32)s1 + [H] (hydrogen atom)", "bond_dissociation_enthalpy_kcal_per_mol": 94.7}
{"bond": "C-H", "radicals_formed": "ONC#Cc1nnc(CCC2N[CH]OC3CCCCC23)s1 + [H] (hydrogen atom)", "bond_dissociation_enthalpy_kcal_per_mol": 95.6}
{"bond": "N-H", "radicals_formed": "ONC#Cc1nnc(CCC2[N]COC3CCCCC23)s1 + [H] (hydrogen atom)", "bond_dissociation_enthalpy_kcal_per_mol": 98.3}
{"bond": "C-H", "radicals_formed": "ONC#Cc1nnc(CCC2NCOC3CC[CH]CC23)s1 + [H] (hydrogen atom)", "bond_dissociation_enthalpy_kcal_per_mol": 98.4}
{"bond": "C-N", "radicals_formed": "[NH]O + [C]#Cc1nnc(CCC2NCOC3CCCCC23)s1", "bond_dissociation_enthalpy_kcal_per_mol": 98.4}
{"bond": "C-H", "radicals_formed": "ONC#Cc1nnc(CCC2NCOC3CCC[CH]C23)s1 + [H] (hydrogen atom)", "bond_dissociation_enthalpy_kcal_per_mol": 98.9}
{"bond": "C-H", "radicals_formed": "ONC#Cc1nnc(CCC2NCOC3C[CH]CCC23)s1 + [H] (hydrogen atom)", "bond_dissociation_enthalpy_kcal_per_mol": 98.9}
{"bond": "C-H", "radicals_formed": "ONC#Cc1nnc(C[CH]C2NCOC3CCCCC23)s1 + [H] (hydrogen atom)", "bond_dissociation_enthalpy_kcal_per_mol": 99.3}
{"bond": "C-H", "radicals_formed": "ONC#Cc1nnc(CCC2NCOC3CCCC[C]23)s1 + [H] (hydrogen atom)", "bond_dissociation_enthalpy_kcal_per_mol": 99.9}
{"bond": "C-H", "radicals_formed": "ONC#Cc1nnc(CCC2NCOC3[CH]CCCC23)s1 + [H] (hydrogen atom)", "bond_dissociation_enthalpy_kcal_per_mol": 100.2}
{"bond": "C-C", "radicals_formed": "ONC#Cc1nn[c]s1 + [CH2]CC1NCOC2CCCCC12", "bond_dissociation_enthalpy_kcal_per_mol": 106.6}
{"bond": "C-C", "radicals_formed": "[C]#CNO + [c]1nnc(CCC2NCOC3CCCCC23)s1", "bond_dissociation_enthalpy_kcal_per_mol": 121.4}

## ONC(Cc1cc(Cl)ccn1)c1ccsc1

{"bond": "C-N", "radicals_formed": "[NH]O + Clc1ccnc(C[CH]c2ccsc2)c1", "bond_dissociation_enthalpy_kcal_per_mol": 62.0}
{"bond": "N-O", "radicals_formed": "[OH] (hydroxyl radical) + [NH]C(Cc1cc(Cl)ccn1)c1ccsc1", "bond_dissociation_enthalpy_kcal_per_mol": 66.3}
{"bond": "C-C", "radicals_formed": "ON[CH]c1ccsc1 + [CH2]c1cc(Cl)ccn1", "bond_dissociation_enthalpy_kcal_per_mol": 68.9}
{"bond": "O-H", "radicals_formed": "[O]NC(Cc1cc(Cl)ccn1)c1ccsc1 + [H] (hydrogen atom)", "bond_dissociation_enthalpy_kcal_per_mol": 77.4}
{"bond": "N-H", "radicals_formed": "O[N]C(Cc1cc(Cl)ccn1)c1ccsc1 + [H] (hydrogen atom)", "bond_dissociation_enthalpy_kcal_per_mol": 84.2}
{"bond": "C-H", "radicals_formed": "ON[C](Cc1cc(Cl)ccn1)c1ccsc1 + [H] (hydrogen atom)", "bond_dissociation_enthalpy_kcal_per_mol": 85.5}
{"bond": "C-H", "radicals_formed": "ONC([CH]c1cc(Cl)ccn1)c1ccsc1 + [H] (hydrogen atom)", "bond_dissociation_enthalpy_kcal_per_mol": 92.0}
{"bond": "C-Cl", "radicals_formed": "ONC(Cc1c[c]ccn1)c1ccsc1 + [Cl] (chlorine atom)", "bond_dissociation_enthalpy_kcal_per_mol": 96.3}
{"bond": "C-C", "radicals_formed": "ON[CH]Cc1cc(Cl)ccn1 + [c]1ccsc1", "bond_dissociation_enthalpy_kcal_per_mol": 101.2}
{"bond": "C-C", "radicals_formed": "[CH2]C(NO)c1ccsc1 + Clc1c[c]ncc1", "bond_dissociation_enthalpy_kcal_per_mol": 104.1}
{"bond": "C-H", "radicals_formed": "ONC(Cc1cc(Cl)c[c]n1)c1ccsc1 + [H] (hydrogen atom)", "bond_dissociation_enthalpy_kcal_per_mol": 108.0}
{"bond": "C-H", "radicals_formed": "ONC(Cc1[c]c(Cl)ccn1)c1ccsc1 + [H] (hydrogen atom)", "bond_dissociation_enthalpy_kcal_per_mol": 115.3}
{"bond": "C-H", "radicals_formed": "ONC(Cc1cc(Cl)ccn1)c1[c]csc1 + [H] (hydrogen atom)", "bond_dissociation_enthalpy_kcal_per_mol": 115.4}
{"bond": "C-H", "radicals_formed": "ONC(Cc1cc(Cl)[c]cn1)c1ccsc1 + [H] (hydrogen atom)", "bond_dissociation_enthalpy_kcal_per_mol": 115.6}
{"bond": "C-H", "radicals_formed": "ONC(Cc1cc(Cl)ccn1)c1c[c]sc1 + [H] (hydrogen atom)", "bond_dissociation_enthalpy_kcal_per_mol": 117.7}
{"bond": "C-H", "radicals_formed": "ONC(Cc1cc(Cl)ccn1)c1[c]scc1 + [H] (hydrogen atom)", "bond_dissociation_enthalpy_kcal_per_mol": 118.3}